Calculated isomers of C14H31ClN2OSi2 (isolated molecules, 298.15 K, machine-learned potential, ±1.3 kJ/mol):

isomer: enthalpy above the lowest of these (kJ/mol)
CC(=O)NC[Si](C)(C)[C@]1([Si](C)(C)C)[C@@H](N)CCC[C@@H]1Cl: 10
CC(=O)NC[Si](C)(C)[C@]1([Si](C)(C)C)[C@@H](Cl)CCC[C@H]1N: 5
CC(=O)NC[Si](C)(C)[C@]1([Si](C)(C)C)[C@H](N)CCC[C@H]1Cl: 2
CC(=O)NC[Si](C)(C)[C@@]1([Si](C)(C)C)[C@@H](Cl)CCC[C@H]1N: 0